A distorted molecule: calculated positions (Å) and forces (meV/Å, ±9); atoms in the order of the SMILES, hydrogens last

NC[C@H]1CC[C@H](C(N)=O)C1

Energy above the relaxed shape: 1934 meV

N1: at (2.298, -0.056, -2.055); force (-3388, 484, 2333)
C2: at (0.900, -0.744, -2.018); force (4838, -2125, -1175)
C3: at (0.118, -0.209, -0.955); force (-2470, 3322, 1634)
C4: at (-1.268, -0.948, -0.862); force (801, 5655, 2779)
C5: at (-1.790, -0.498, 0.607); force (171, -46, -2555)
C6: at (-0.548, -0.068, 1.389); force (473, 1726, -1188)
C7: at (-0.533, 1.417, 1.763); force (-2720, 131, -3788)
N8: at (-0.012, 1.723, 2.915); force (1167, 1897, 1999)
O9: at (-1.018, 2.282, 1.001); force (767, -1111, 1093)
C10: at (0.726, -0.239, 0.462); force (-6456, -7974, -1419)
H11: at (2.121, 0.930, -2.216); force (181, -21, -143)
H12: at (2.791, -0.409, -2.793); force (1531, -944, -2310)
H13: at (1.203, -1.852, -1.824); force (-801, 1595, -146)
H14: at (0.428, -0.736, -2.989); force (-359, 236, -250)
H15: at (-0.059, 0.957, -1.112); force (-66, -2187, -157)
H16: at (-1.153, -1.925, -0.875); force (781, -4721, -170)
H17: at (-1.904, -0.644, -1.648); force (-825, 363, -736)
H18: at (-2.488, 0.319, 0.446); force (173, 277, 207)
H19: at (-2.371, -1.306, 1.025); force (197, -242, 502)
H20: at (-0.540, -0.609, 2.281); force (635, -1058, 1440)
H21: at (0.571, 1.037, 3.364); force (-3, 452, 309)
H22: at (0.081, 2.754, 3.047); force (237, -1573, 245)
H23: at (0.967, -1.408, 0.527); force (191, 2275, 342)
H24: at (1.497, 0.297, 0.652); force (4948, 3592, 1154)